## Calculated bonds broken and formed (gas phase, 298.15 K, bond dissociation enthalpies in kJ/mol, from a machine-learned potential, ±2 kJ/mol)

CC(C)(C)CNC(=O)C(N)C(=O)O + methane (C) → CC(=O)C(N)C(=O)O + CC(C)(C)CN; broken C-N in CC(C)(C)CNC(=O)C(N)C(=O)O 440, C-H in methane (C) 438; formed C-C in CC(=O)C(N)C(=O)O 371, N-H in CC(C)(C)CN 414; ΔH 878 - 785 = 93 kJ/mol

CC(C)(C)CNC(=O)C(N)[N+](=O)[O-] + bromine (BrBr) → NC(C(=O)NCBr)[N+](=O)[O-] + CC(C)(C)Br; broken C-C in CC(C)(C)CNC(=O)C(N)[N+](=O)[O-] 347, Br-Br in bromine (BrBr) 192; formed C-Br in NC(C(=O)NCBr)[N+](=O)[O-] 266, C-Br in CC(C)(C)Br 297; ΔH 539 - 563 = -24 kJ/mol

CC(C)C(N)C(=O)NCC(C)(C)C + hydrogen bromide (Br) → CC(C)Br + CC(C)(C)CNC(=O)CN; broken C-C in CC(C)C(N)C(=O)NCC(C)(C)C 316, Br-H in hydrogen bromide (Br) 365; formed C-Br in CC(C)Br 298, C-H in CC(C)(C)CNC(=O)CN 361; ΔH 681 - 659 = 22 kJ/mol